Conformers of O=C(Nc1cc[nH]c1)N[C@H]1CCCCS1, calculated (isolated molecules, atoms numbered as in the SMILES, hydrogens last, from a machine-learned potential, ±0.1 kcal/mol)

conformer: shape, energy above the lowest (kcal/mol)
- 1: O1-C2-N3-C4 -1°; C2-N3-C4-C5 -177°; O1-C2-N9-C10 -148°; C2-N9-C10-C11 156°; N9 on C10 axial, 0.00
- 2: O1-C2-N3-C4 -2°; C2-N3-C4-C5 -177°; O1-C2-N9-C10 -11°; C2-N9-C10-C11 79°; N9 on C10 axial, 0.88
- 3: O1-C2-N3-C4 3°; C2-N3-C4-C5 179°; O1-C2-N9-C10 10°; C2-N9-C10-C11 84°; N9 on C10 equatorial, 1.48
- 4: O1-C2-N3-C4 -1°; C2-N3-C4-C5 -180°; O1-C2-N9-C10 149°; C2-N9-C10-C11 -47°; N9 on C10 equatorial, 2.33
- 5: O1-C2-N3-C4 -4°; C2-N3-C4-C5 15°; O1-C2-N9-C10 -155°; C2-N9-C10-C11 152°; N9 on C10 equatorial, 2.33